Reaction energies, computed (gas phase, 298.15 K, from a machine-learned potential, ±0.03 eV)

reaction	type	ΔH (eV)	Gibbs energy of reaction (eV)
CP(C)C1C(=O)OCC1[Si](C)(C)C + ClCl ⇌ CP(C)C1C(=O)OCC1(Cl)[Si](C)(C)C + Cl	chlorination of a saturated carbon	-1.278	-1.222
CP(C)C1C(=O)OCC1[Si](C)(C)C + ClCl ⇌ CP(CCl)C1C(=O)OCC1[Si](C)(C)C + Cl	chlorination of a saturated carbon	-1.175	-1.137
CP(C)C1COC(=O)C1[N+](=O)[O-] + ClCl ⇌ CP(CCl)C1COC(=O)C1[N+](=O)[O-] + Cl	chlorination of a saturated carbon	-1.138	-1.102
CP(C)C1COC(=O)C1[N+](=O)[O-] + 3 [H][H] ⇌ CP(C)C1COC(=O)C1N + 2 O	reduction of the nitro group with hydrogen	-4.760	-4.619
CS(=O)(=O)C1C(=O)OCC1CF + ClCl ⇌ CS(=O)(=O)C1C(=O)OCC1C(F)Cl + Cl	chlorination of a saturated carbon	-1.313	-1.283
CS(=O)(=O)C1C(=O)OCC1CF + C ⇌ CC1COC(=O)C1S(C)(=O)=O + CF	exchange of groups with methane	0.207	0.153
CS(=O)(=O)C1COC(=O)C1c1ccccc1 + O[N+](=O)[O-] ⇌ CS(=O)(=O)C1COC(=O)C1c1ccccc1[N+](=O)[O-] + O	nitration of the aromatic ring with nitric acid	-1.206	-1.106
CS(=O)(=O)C1COC(=O)C1c1ccccc1 + ClCl ⇌ CS(=O)(=O)C1COC(=O)C1c1ccccc1Cl + Cl	chlorination of the aromatic ring	-1.275	-1.231
CS(=O)C1C(=O)OCC1Br + Cl ⇌ CS(=O)C1C(=O)OCC1Cl + Br	exchange of bromine for chlorine	0.081	0.080
CS(=O)C1C(=O)OCC1Br ⇌ CS(=O)C1=CCOC1=O + Br	loss of hydrogen bromide	0.523	0.050
CS(=O)C1COC(=O)C1 + ClCl ⇌ CS(=O)C1CC(=O)OC1Cl + Cl	chlorination of a saturated carbon	-1.298	-1.278
CS(=O)C1COC(=O)C1 + ClCl ⇌ CS(=O)C1(Cl)COC(=O)C1 + Cl	chlorination of a saturated carbon	-1.238	-1.222